Distorted molecules, calculated positions (Å) and forces (kcal/mol/Å, ±0.2). Atoms in the order of the SMILES, hydrogens last

O=C1C[C@@H](c2ccc(Cl)cc2)CO1

Energy above the relaxed shape: 13.9 kcal/mol

atom x y z Fx Fy Fz
O1 -0.682 2.855 -3.368 19.4 -78.3 56.5
C2 -0.449 1.835 -2.665 -24.6 100.5 -65.1
C3 -0.145 1.824 -1.173 -16.7 -38.1 -27.1
C4 0.418 0.426 -0.991 57.8 8.8 -46.1
C5 0.286 -0.218 0.315 16.9 -26.2 61.9
C6 1.437 -0.632 1.063 -36.0 -0.6 6.6
C7 1.333 -1.240 2.348 -42.1 31.7 -54.7
C8 0.065 -1.380 2.869 -28.5 -3.2 -0.7
Cl9 -0.166 -2.142 4.396 3.7 -3.5 9.2
C10 -1.117 -0.978 2.199 48.5 -0.8 -16.6
C11 -0.966 -0.417 0.939 13.7 4.6 -5.1
C12 -0.232 -0.316 -2.182 -12.8 -43.9 27.9
O13 -0.499 0.603 -3.214 11.8 15.3 14.0
H14 -1.081 1.892 -0.658 -15.2 6.5 7.3
H15 0.481 2.614 -0.891 19.1 24.7 7.2
H16 1.541 0.484 -1.260 -35.0 -1.5 12.1
H17 2.405 -0.446 0.663 13.7 0.0 -7.6
H18 2.169 -1.558 2.866 34.0 -12.0 21.3
H19 -2.076 -1.161 2.606 -14.3 -1.0 10.7
H20 -1.830 -0.074 0.417 -15.0 1.4 -6.0
H21 0.392 -1.158 -2.545 -8.8 14.6 1.3
H22 -1.201 -0.730 -1.828 10.1 1.0 -7.2

Bond to hydrogen, length, relaxed length, force on H away from its neighbour:
C3–H14 1.070 1.092 17.2
C3–H15 1.047 1.085 32.0
C4–H16 1.156 1.090 -36.9
C6–H17 1.064 1.083 15.3
C7–H18 1.034 1.081 41.9
C10–H19 1.058 1.080 17.3
C11–H20 1.066 1.082 15.5
C12–H21 1.109 1.086 -16.5
C12–H22 1.112 1.091 -11.5

N#Cc1ccc([C@@H]2C(=O)NC(=O)[C@H]2C=O)cc1

Energy above the relaxed shape: 11.4 kcal/mol

atom x y z Fx Fy Fz
N1 -1.531 2.423 -5.020 0.0 -0.1 -0.1
C2 -1.304 1.880 -4.023 0.0 0.0 0.4
C3 -1.021 1.212 -2.785 -0.2 0.0 -0.2
C4 -0.461 -0.066 -2.794 0.2 -0.1 0.6
C5 -0.191 -0.704 -1.592 -0.4 0.5 -0.4
C6 -0.473 -0.080 -0.377 0.3 0.1 -0.2
C7 -0.097 -0.780 0.901 -0.8 -0.9 -0.2
C8 -0.935 -0.392 2.114 0.8 0.2 0.9
O9 -2.130 -0.297 2.182 -0.2 0.0 -0.3
N10 -0.061 -0.187 3.174 -0.9 -0.3 -1.2
C11 1.276 -0.267 2.848 1.5 0.1 1.1
O12 2.201 -0.139 3.605 -0.6 0.3 0.0
C13 1.347 -0.539 1.350 5.3 1.1 1.4
C14 2.303 -1.678 1.059 65.1 -4.5 21.1
O15 1.997 -2.636 0.396 7.2 11.5 9.1
C16 -1.037 1.195 -0.378 -0.1 -0.1 -0.6
C17 -1.311 1.842 -1.574 0.3 -0.1 0.0
H18 -0.245 -0.551 -3.734 0.0 0.0 -0.1
H19 0.245 -1.694 -1.592 0.2 -0.4 -0.1
H20 -0.234 -1.856 0.764 -0.3 0.0 0.1
H21 -0.382 0.017 4.108 0.0 0.1 0.4
H22 1.772 0.359 0.891 0.1 -0.7 0.2
H23 3.506 -1.549 1.584 -77.2 -6.9 -32.7
H24 -1.285 1.683 0.554 -0.1 0.2 0.5
H25 -1.752 2.828 -1.576 -0.1 0.0 0.0

Bond to hydrogen, length, relaxed length, force on H away from its neighbour:
C4–H18 1.080 1.080 0.1
C5–H19 1.082 1.082 0.4
C7–H20 1.093 1.093 0.0
N10–H21 1.008 1.008 0.4
C13–H22 1.094 1.094 -0.6
C14–H23 1.319 1.099 -84.1
C16–H24 1.081 1.081 0.5
C17–H25 1.080 1.080 0.0

CC(=O)Nc1ccc([C@@H]2CO2)cc1

Energy above the relaxed shape: 15.7 kcal/mol

atom x y z Fx Fy Fz
C1 -1.504 -2.994 -3.166 1.4 -5.0 -2.3
C2 -0.549 -2.407 -2.155 -35.2 22.6 -4.9
O3 0.513 -2.939 -1.898 -12.1 17.9 5.4
N4 -1.083 -1.195 -1.623 255.0 -96.2 79.6
C5 -0.314 -0.424 -0.648 -39.6 2.4 -21.3
C6 -0.996 0.712 -0.202 4.6 3.8 5.7
C7 -0.417 1.568 0.720 -1.1 0.1 -0.6
C8 0.861 1.306 1.214 -0.1 -0.3 -0.3
C9 1.484 2.190 2.229 -0.8 0.2 0.3
C10 0.761 2.588 3.442 -0.1 0.1 -0.7
O11 0.940 3.505 2.362 0.4 -0.5 0.1
C12 1.538 0.183 0.753 -0.7 1.2 0.9
C13 0.967 -0.690 -0.166 -5.0 -7.2 -8.2
H14 -2.493 -2.538 -3.148 1.3 -0.2 0.6
H15 -1.591 -4.060 -2.975 -0.7 -0.7 -0.8
H16 -1.075 -2.865 -4.158 -0.1 -0.3 -0.5
H17 -1.878 -0.905 -1.878 -168.8 61.2 -54.3
H18 -1.986 0.926 -0.585 0.4 0.2 0.3
H19 -0.942 2.453 1.048 0.0 0.5 0.4
H20 2.566 2.151 2.281 0.4 0.2 0.0
H21 1.310 2.827 4.343 0.2 0.1 0.2
H22 -0.254 2.233 3.573 0.0 -0.1 0.1
H23 2.537 -0.024 1.116 -0.5 -0.1 -0.3
H24 1.499 -1.559 -0.513 0.8 0.2 0.5

Bond to hydrogen, length, relaxed length, force on H away from its neighbour:
C1–H14 1.089 1.089 -1.3
C1–H15 1.086 1.086 0.6
C1–H16 1.088 1.088 0.4
N4–H17 0.884 1.004 187.6
C6–H18 1.083 1.083 -0.4
C7–H19 1.080 1.080 0.5
C9–H20 1.084 1.084 0.4
C10–H21 1.082 1.082 0.3
C10–H22 1.083 1.083 0.0
C12–H23 1.083 1.083 -0.5
C13–H24 1.076 1.076 0.1

C=C[C@@H]1C(=O)OC[C@H]1[C@@H]1CO1

Energy above the relaxed shape: 31.0 kcal/mol

atom x y z Fx Fy Fz
C1 0.229 -1.085 2.298 87.9 31.0 -58.9
C2 -0.805 -0.817 1.567 -73.3 15.7 -34.1
C3 -0.823 -0.246 0.104 -63.4 11.9 85.0
C4 -1.788 -1.066 -0.706 -15.1 -5.0 -24.6
O5 -2.845 -1.533 -0.405 3.4 -0.3 8.0
O6 -1.306 -1.179 -1.977 3.8 8.3 4.1
C7 -0.118 -0.362 -2.093 14.7 -23.0 -23.5
C8 0.405 -0.271 -0.637 12.3 128.8 -59.5
C9 1.257 1.117 -0.528 24.7 -134.4 -78.1
C10 1.170 1.982 0.522 -68.1 25.4 96.6
O11 0.539 2.286 -0.741 10.8 17.4 -4.5
H12 1.254 -0.854 1.882 -24.7 -9.0 11.2
H13 0.239 -1.406 3.257 -9.3 -25.1 62.2
H14 -1.812 -1.009 2.011 17.9 5.9 -16.1
H15 -1.323 0.811 0.147 23.4 -36.4 -3.3
H16 -0.403 0.613 -2.565 8.7 -16.9 13.6
H17 0.582 -0.948 -2.774 -19.1 23.0 19.1
H18 0.980 -1.076 -0.449 47.9 -60.2 19.3
H19 2.249 0.944 -1.061 -29.3 17.5 10.9
H20 1.969 2.531 0.928 23.4 23.4 -6.0
H21 0.385 1.789 1.318 23.6 1.8 -21.5

Bond to hydrogen, length, relaxed length, force on H away from its neighbour:
C1–H12 1.130 1.082 -28.4
C1–H13 1.011 1.079 66.9
C2–H14 1.117 1.082 -23.5
C3–H15 1.170 1.098 -43.0
C7–H16 1.120 1.091 -22.7
C7–H17 1.139 1.086 -35.0
C8–H18 1.007 1.092 79.1
C9–H19 1.139 1.086 -33.3
C10–H20 1.051 1.082 27.7
C10–H21 1.134 1.082 -31.7

COc1ccc(/C=C(/C)c2ccco2)cc1

Energy above the relaxed shape: 61.6 kcal/mol

atom x y z Fx Fy Fz
C1 3.697 3.468 0.380 -56.3 47.2 -73.5
O2 2.236 3.386 0.558 46.0 -11.3 8.9
C3 1.638 2.309 0.013 -82.3 16.4 37.6
C4 0.185 2.243 0.369 118.2 -52.0 -66.2
C5 -0.483 1.180 -0.156 -19.2 11.1 2.7
C6 0.102 0.233 -1.007 34.4 -39.5 -54.9
C7 -0.789 -0.880 -1.626 104.0 108.5 -52.7
C8 -1.490 -1.706 -0.980 -72.6 -80.0 53.8
C9 -2.321 -2.727 -1.707 -53.3 69.8 -60.3
C10 -1.520 -1.787 0.470 -71.0 -21.8 -28.3
C11 -0.782 -1.458 1.488 7.1 -3.3 106.5
C12 -1.477 -1.842 2.773 -78.0 -36.4 -187.8
C13 -2.672 -2.487 2.233 78.3 49.8 116.4
O14 -2.714 -2.364 0.960 -5.3 -9.2 -70.3
C15 1.519 0.319 -1.435 -117.1 97.5 127.5
C16 2.230 1.382 -0.771 31.4 -40.8 -53.8
H17 4.290 2.630 0.609 6.0 -26.3 20.8
H18 3.905 4.383 0.895 14.7 2.4 8.8
H19 3.820 3.660 -0.753 4.6 -4.5 37.9
H20 -0.169 3.016 0.914 -32.3 47.2 39.3
H21 -1.543 1.174 0.080 0.0 -14.1 -5.8
H22 -0.709 -0.989 -2.714 -2.3 5.0 9.4
H23 -2.091 -3.674 -1.442 16.1 -70.6 23.6
H24 -2.121 -2.632 -2.832 -6.8 -1.9 35.8
H25 -3.471 -2.597 -1.581 46.6 -1.3 0.0
H26 0.167 -1.026 1.451 26.9 14.0 -2.7
H27 -1.093 -1.837 3.677 34.6 2.4 96.3
H28 -3.471 -2.915 2.838 0.6 0.8 -19.2
H29 1.920 -0.354 -2.042 39.9 -59.8 -56.5
H30 3.294 1.481 -1.035 -12.8 0.5 6.5

Bond to hydrogen, length, relaxed length, force on H away from its neighbour:
C1–H17 1.052 1.090 28.9
C1–H18 1.070 1.085 9.1
C1–H19 1.156 1.092 -37.4
C4–H20 1.010 1.081 68.7
C5–H21 1.086 1.081 -1.2
C7–H22 1.096 1.086 -10.0
C9–H23 1.010 1.090 76.1
C9–H24 1.147 1.087 -36.5
C9–H25 1.164 1.090 -46.2
C11–H26 1.043 1.075 30.4
C12–H27 0.982 1.076 102.2
C13–H28 1.090 1.074 -11.4
C15–H29 0.991 1.083 91.4
C16–H30 1.101 1.079 -13.9

C#CC/C=C/C=N\B(O)O

Energy above the relaxed shape: 5.6 kcal/mol

atom x y z Fx Fy Fz
C1 -1.129 0.674 -2.973 -1.7 0.8 -0.3
C2 -0.032 0.256 -2.703 1.4 -0.8 0.2
C3 1.292 -0.252 -2.359 0.3 0.0 0.0
C4 1.516 -0.450 -0.887 0.1 0.2 -0.3
C5 0.634 -0.183 0.081 0.1 -0.5 -0.3
C6 0.966 -0.412 1.488 -0.1 -0.4 1.5
N7 0.198 -0.225 2.479 4.0 -9.0 0.8
B8 -1.152 0.279 2.472 18.2 -30.4 1.8
O9 -2.215 -0.543 2.737 -3.0 4.4 -0.5
O10 -1.287 1.587 2.273 -96.8 48.3 9.3
H11 -2.093 1.046 -3.217 0.3 -0.2 0.0
H12 2.052 0.432 -2.744 -0.1 0.0 0.0
H13 1.460 -1.201 -2.874 -0.3 0.1 0.0
H14 2.492 -0.840 -0.616 -0.1 0.1 0.1
H15 -0.345 0.215 -0.158 -0.2 0.0 -0.1
H16 1.978 -0.784 1.671 0.0 0.6 -0.2
H17 -1.939 -1.446 2.895 0.4 0.4 0.1
H18 -2.304 1.826 2.422 77.5 -13.7 -12.2

Bond to hydrogen, length, relaxed length, force on H away from its neighbour:
C1–H11 1.062 1.062 -0.3
C3–H12 1.093 1.093 -0.1
C3–H13 1.093 1.093 -0.1
C4–H14 1.085 1.085 -0.1
C5–H15 1.083 1.083 0.2
C6–H16 1.094 1.094 -0.2
O9–H17 0.957 0.957 -0.2
O10–H18 1.055 0.959 -79.5